Vibrations (computed, gas phase, harmonic)

NCN[C@@H](C(=O)O)[N+](=O)[O-], C3H7N3O4:

Vibrational wavenumbers, cm⁻¹: 27, 51, 77, 126, 161, 174, 254, 287, 337, 390, 478, 542, 568, 620, 666, 717, 730, 829, 838, 880, 956, 988, 1044, 1138, 1179, 1231, 1256, 1307, 1310, 1353, 1382, 1435, 1452, 1527, 1543, 1625, 1655, 1828, 3020, 3060, 3167, 3526, 3572, 3621, 3761
Zero-point energy: 339.1 kJ/mol
Entropy at 298.15 K (vibrations below 60 cm^-1 counted as 60): 423.3 J/(mol K)
Rotational constants (GHz): 1.644, 1.083, 0.850

NCN[C@@H](CF)C(=O)O, C4H9FN2O2:

Vibrational wavenumbers, cm⁻¹: 47, 87, 94, 133, 192, 229, 273, 302, 343, 510, 539, 570, 616, 764, 786, 846, 856, 884, 942, 984, 1015, 1071, 1099, 1112, 1192, 1231, 1239, 1271, 1316, 1345, 1371, 1409, 1427, 1447, 1501, 1514, 1524, 1660, 1843, 3032, 3071, 3093, 3096, 3165, 3505, 3515, 3529, 3595
Zero-point energy: 389.9 kJ/mol
Entropy at 298.15 K (vibrations below 60 cm^-1 counted as 60): 405.0 J/(mol K)
Rotational constants (GHz): 2.170, 1.161, 0.917

NCN[C@@H](Cc1ccccc1)C(=O)O, C10H14N2O2:

Vibrational wavenumbers, cm⁻¹: 28, 41, 64, 86, 100, 122, 196, 212, 233, 273, 315, 382, 414, 451, 488, 513, 546, 597, 616, 629, 716, 737, 769, 792, 800, 842, 867, 872, 897, 936, 947, 994, 1004, 1011, 1017, 1024, 1038, 1052, 1094, 1106, 1168, 1174, 1201, 1212, 1223, 1226, 1242, 1295, 1328, 1348, 1362, 1369, 1378, 1428, 1448, 1486, 1494, 1501, 1524, 1533, 1630, 1653, 1658, 1832, 3028, 3062, 3074, 3090, 3128, 3161, 3181, 3188, 3197, 3208, 3480, 3501, 3505, 3592
Zero-point energy: 621.7 kJ/mol
Entropy at 298.15 K (vibrations below 60 cm^-1 counted as 60): 482.0 J/(mol K)
Rotational constants (GHz): 0.880, 0.553, 0.402

NCN[C@@H](Oc1ccccc1)C(=O)O, C9H12N2O3:

Vibrational wavenumbers, cm⁻¹: 20, 48, 58, 86, 108, 139, 187, 200, 272, 297, 316, 355, 411, 420, 505, 516, 530, 587, 620, 626, 656, 704, 705, 766, 782, 841, 849, 861, 882, 910, 936, 983, 991, 1000, 1018, 1049, 1085, 1108, 1117, 1169, 1172, 1202, 1212, 1256, 1295, 1326, 1347, 1360, 1369, 1398, 1409, 1418, 1492, 1499, 1525, 1534, 1637, 1651, 1675, 1827, 3064, 3084, 3118, 3185, 3192, 3202, 3212, 3219, 3517, 3551, 3604, 3771
Zero-point energy: 556.5 kJ/mol
Entropy at 298.15 K (vibrations below 60 cm^-1 counted as 60): 481.9 J/(mol K)
Rotational constants (GHz): 0.956, 0.489, 0.369

NCN[C@@H]([SiH3])C(=O)O, C3H10N2O2Si:

Vibrational wavenumbers, cm⁻¹: 52, 69, 121, 133, 161, 176, 256, 281, 341, 479, 520, 547, 562, 633, 660, 703, 768, 845, 880, 933, 944, 961, 966, 975, 1032, 1118, 1157, 1172, 1195, 1246, 1284, 1339, 1382, 1440, 1513, 1536, 1648, 1798, 2255, 2265, 2282, 2989, 3032, 3080, 3513, 3533, 3607, 3770
Zero-point energy: 371.7 kJ/mol
Entropy at 298.15 K (vibrations below 60 cm^-1 counted as 60): 413.8 J/(mol K)
Rotational constants (GHz): 1.878, 1.294, 0.946

NN[C@@H](CO)C(=O)O, C3H8N2O3:

Vibrational wavenumbers, cm⁻¹: 57, 116, 193, 239, 268, 342, 357, 386, 484, 573, 683, 716, 775, 834, 875, 914, 933, 1005, 1030, 1081, 1121, 1188, 1243, 1287, 1301, 1319, 1363, 1393, 1452, 1474, 1512, 1519, 1670, 1816, 3057, 3077, 3116, 3442, 3462, 3479, 3578, 3633
Zero-point energy: 349.1 kJ/mol
Entropy at 298.15 K (vibrations below 60 cm^-1 counted as 60): 369.1 J/(mol K)
Rotational constants (GHz): 2.502, 2.016, 1.494